Calculated reaction energies (isolated molecules, 298.15 K, ±0.9 kcal/mol)

reaction	type	ΔH (kcal/mol)	Gibbs energy of reaction (kcal/mol)	log10 K
c1nn[nH]c1CC1NCCc2cnnnc21 + methane, C = CC1NCCc2cnnnc21 + Cc1cnn[nH]1	exchange of groups with methane	4.9	1.7	-1.3